Conformers of O=C(c1cccnc1)[C@H](Cc1nnsn1)[C@@]12CC[C@@H]1CN2 (computed, gas phase, atoms numbered as in the SMILES, hydrogens last, ±0.1 kcal/mol)

{"conformer": "1", "shape": "O1-C2-C3-C4 -5°; O1-C2-C9-C10 84°; C2-C9-C10-C11 67°; C9-C10-C11-N12 73°; C2-C9-C16-C17 -48°", "delta_e_kcal_per_mol": 0.00}
{"conformer": "2", "shape": "O1-C2-C3-C4 -1°; O1-C2-C9-C10 33°; C2-C9-C10-C11 172°; C9-C10-C11-N12 -54°; C2-C9-C16-C17 65°", "delta_e_kcal_per_mol": 0.04}
{"conformer": "3", "shape": "O1-C2-C3-C4 -171°; O1-C2-C9-C10 25°; C2-C9-C10-C11 60°; C9-C10-C11-N12 20°; C2-C9-C16-C17 60°", "delta_e_kcal_per_mol": 0.37}
{"conformer": "4", "shape": "O1-C2-C3-C4 6°; O1-C2-C9-C10 33°; C2-C9-C10-C11 61°; C9-C10-C11-N12 9°; C2-C9-C16-C17 -171°", "delta_e_kcal_per_mol": 0.43}
{"conformer": "5", "shape": "O1-C2-C3-C4 11°; O1-C2-C9-C10 58°; C2-C9-C10-C11 68°; C9-C10-C11-N12 43°; C2-C9-C16-C17 -46°", "delta_e_kcal_per_mol": 0.46}